Computed positions (Å), a relaxed molecule. Atoms in the order of the SMILES, hydrogens last

24
C8H11NO4
N 2.035 0.110 -2.807
C 2.731 0.513 -1.725
O 3.754 1.168 -1.784
C 2.168 0.164 -0.354
C 1.030 -0.809 -0.231
O 0.347 -1.258 -1.118
O 0.850 -1.140 1.063
C -0.323 -1.856 1.407
O -0.199 -2.895 1.966
C -1.617 -1.139 1.124
C -1.575 0.338 1.420
C -1.284 1.331 0.327
C -2.676 1.203 0.881
H 1.245 -0.504 -2.704
H 2.426 0.313 -3.709
H 2.994 -0.181 0.263
H 1.833 1.098 0.103
H -1.857 -1.301 0.072
H -2.373 -1.644 1.722
H -1.210 0.598 2.405
H -1.112 0.948 -0.668
H -0.720 2.215 0.583
H -3.049 1.998 1.507
H -3.418 0.729 0.255

Bonds of each atom but hydrogen, with their lengths:
N1: C2 1.348, H14 1.006, H15 1.004
C2: N1 1.348, O3 1.216, C4 1.523
O3: C2 1.216
C4: C2 1.523, C5 1.502, H16 1.087, H17 1.092
C5: C4 1.502, O6 1.206, O7 1.348
O6: C5 1.206
O7: C5 1.348, C8 1.417
C8: O7 1.417, O9 1.186, C10 1.506
O9: C8 1.186
C10: C8 1.506, C11 1.507, H18 1.091, H19 1.088
C11: C10 1.507, C12 1.505, C13 1.500, H20 1.082
C12: C11 1.505, C13 1.504, H21 1.080, H22 1.079
C13: C11 1.500, C12 1.504, H23 1.078, H24 1.080

Double bonds: C2=O3, C5=O6, C8=O9

SMILES: NC(=O)CC(=O)OC(=O)CC1CC1